Geometry (computed, isolated molecules, Å, at the energy minimum)

FC(F)(F)O[C@@H](Cl)Cc1ccccc1, C9H8ClF3O:

22
FC(F)(F)O[C@@H](Cl)Cc1ccccc1 C9H8ClF3O
F 1.812 -1.302 -1.358
C 2.726 -0.662 -0.625
F 3.558 -1.587 -0.150
F 3.399 0.153 -1.412
O 2.162 0.080 0.350
C 1.410 -0.627 1.315
Cl 2.423 -0.947 2.750
C 0.218 0.227 1.696
C -0.736 0.369 0.541
C -1.733 -0.583 0.337
C -2.592 -0.488 -0.752
C -2.461 0.565 -1.651
C -1.471 1.521 -1.453
C -0.612 1.422 -0.364
H 1.109 -1.596 0.926
H 0.594 1.195 2.025
H -0.272 -0.249 2.544
H -1.843 -1.401 1.039
H -3.362 -1.233 -0.897
H -3.127 0.640 -2.498
H -1.365 2.343 -2.147
H 0.163 2.162 -0.217

Rotational constants (GHz): 0.905, 0.419, 0.332

FC(F)(F)OC[C@@H](Cl)Br, C3H3BrClF3O:

12
FC(F)(F)OC[C@@H](Cl)Br C3H3BrClF3O
F -0.194 -1.471 -2.018
C -0.919 -1.179 -0.934
F -1.810 -2.131 -0.758
F -1.563 -0.036 -1.208
O -0.169 -1.091 0.173
C 0.796 -0.035 0.175
C 0.260 1.180 0.905
Cl -0.128 0.799 2.579
Br 1.619 2.556 0.794
H 1.669 -0.419 0.694
H 1.069 0.240 -0.842
H -0.629 1.587 0.440

Rotational constants (GHz): 1.722, 0.456, 0.392

FC(F)(F)OC[C@@H](Cl)C1CC1, C6H8ClF3O:

19
FC(F)(F)OC[C@@H](Cl)C1CC1 C6H8ClF3O
F -1.500 0.320 3.227
C -0.823 -0.631 2.611
F 0.034 -1.173 3.485
F -1.679 -1.600 2.266
O -0.207 -0.092 1.554
C 0.609 -1.000 0.797
C 1.053 -0.247 -0.439
Cl 2.244 -1.311 -1.263
C -0.061 0.100 -1.370
C 0.140 1.214 -2.354
C -0.774 1.410 -1.180
H 1.467 -1.303 1.394
H 0.028 -1.878 0.515
H 1.599 0.649 -0.148
H -0.653 -0.745 -1.695
H 1.096 1.716 -2.337
H -0.298 1.102 -3.333
H -1.838 1.426 -1.355
H -0.438 2.044 -0.374

Rotational constants (GHz): 1.476, 0.520, 0.421

FC(F)(F)c1ccc([C@@H](Cl)CC2CCC2)cc1, C13H14ClF3:

31
FC(F)(F)c1ccc([C@@H](Cl)CC2CCC2)cc1 C13H14ClF3
F 4.419 1.404 -1.996
C 4.245 0.121 -1.660
F 4.136 -0.578 -2.794
F 5.377 -0.279 -1.062
C 3.054 -0.063 -0.768
C 2.771 0.902 0.197
C 1.694 0.726 1.050
C 0.891 -0.412 0.949
C -0.325 -0.576 1.816
Cl 0.139 -0.512 3.556
C -1.395 0.473 1.549
C -1.904 0.410 0.124
C -3.158 1.235 -0.243
C -3.602 0.068 -1.152
C -2.665 -0.854 -0.342
C 1.190 -1.372 -0.011
C 2.270 -1.202 -0.873
H 3.389 1.784 0.274
H 1.478 1.467 1.807
H -0.739 -1.572 1.671
H -0.986 1.462 1.765
H -2.223 0.306 2.242
H -1.099 0.632 -0.579
H -3.010 2.214 -0.694
H -3.817 1.334 0.620
H -3.238 0.202 -2.169
H -4.659 -0.180 -1.182
H -2.109 -1.622 -0.878
H -3.194 -1.313 0.495
H 0.575 -2.258 -0.091
H 2.495 -1.948 -1.620

Rotational constants (GHz): 0.619, 0.210, 0.176

FC(F)(F)c1ccc([C@@H](Cl)CCCl)cc1, C10H9Cl2F3:

24
FC(F)(F)c1ccc([C@@H](Cl)CCCl)cc1 C10H9Cl2F3
F -0.854 -3.161 3.082
C -1.051 -3.108 1.761
F -0.623 -4.263 1.244
F -2.378 -3.063 1.567
C -0.367 -1.926 1.140
C -0.243 -0.747 1.862
C 0.340 0.365 1.265
C 0.799 0.304 -0.048
C 1.352 1.542 -0.696
Cl 2.980 1.225 -1.388
C 0.458 2.078 -1.808
C -0.950 2.386 -1.340
Cl -0.960 3.659 -0.081
C 0.676 -0.889 -0.760
C 0.094 -2.001 -0.172
H -0.593 -0.697 2.883
H 0.434 1.288 1.821
H 1.503 2.310 0.058
H 0.915 2.971 -2.232
H 0.393 1.329 -2.601
H -1.432 1.516 -0.904
H -1.554 2.760 -2.160
H 1.055 -0.952 -1.771
H 0.005 -2.927 -0.722

Rotational constants (GHz): 0.753, 0.231, 0.197

FC(F)[C@@H](Cl)Cc1ccco1, C7H7ClF2O:

18
FC(F)[C@@H](Cl)Cc1ccco1 C7H7ClF2O
F -2.328 -0.769 2.423
C -2.444 0.286 1.582
F -3.362 -0.052 0.639
C -1.126 0.569 0.892
Cl -0.011 1.256 2.100
C -0.537 -0.675 0.242
C 0.682 -0.382 -0.549
C 1.975 -0.773 -0.447
C 2.679 -0.127 -1.515
C 1.757 0.609 -2.178
O 0.529 0.467 -1.605
H -2.820 1.137 2.145
H -1.297 1.346 0.149
H -1.308 -1.105 -0.401
H -0.294 -1.405 1.011
H 2.377 -1.434 0.301
H 3.725 -0.200 -1.752
H 1.803 1.253 -3.036

Rotational constants (GHz): 1.803, 0.542, 0.484